Calculated positions (bohr), relaxed positions (bohr), forces (hartree/bohr, ±0.00018) and work on the way back, half of force times distance (hartree), a distorted molecule. Atoms in the order of the SMILES, hydrogens last

## CN(C)[C@H]1C=CCC[C@@H]1C(F)F

27
positions, relaxed positions, forces, work
C 0.991 -3.253 -2.797 0.811 -3.246 -2.896 -0.0733 0.0167 -0.0504 0.0092
N 1.658 -0.411 -2.482 1.750 -0.696 -2.481 -0.0053 -0.1219 0.0812 0.0172
C 1.910 0.538 -4.757 2.035 0.604 -4.880 0.0666 0.1020 -0.1281 0.0154
C 0.331 1.022 -0.526 0.233 0.777 -0.678 -0.1316 -0.1860 -0.0316 0.0316
C -2.877 1.006 -1.071 -2.570 0.706 -1.202 0.2086 0.0298 -0.1577 0.0379
C -4.210 0.580 0.709 -4.335 0.474 0.584 -0.1833 -0.0346 0.0366 0.0110
C -3.721 0.490 3.249 -3.730 0.372 3.351 0.0583 -0.0472 0.0813 0.0067
C -0.959 1.375 3.952 -1.034 1.243 3.867 -0.0357 -0.0207 -0.0180 0.0035
C 0.739 -0.018 2.007 0.791 -0.034 2.037 0.0492 0.0473 0.0401 0.0015
C 3.597 0.583 2.690 3.515 0.501 2.685 -0.1107 0.0027 0.0730 0.0042
F 3.928 3.030 2.864 3.943 3.044 2.769 0.0027 0.0486 0.0013 0.0003
F 4.032 -0.334 5.060 4.062 -0.413 5.032 0.0092 -0.0103 -0.0017 0.0006
H 0.448 -4.411 -1.216 0.598 -4.240 -1.109 0.0135 0.0071 0.0181 0.0026
H -1.152 -3.309 -3.873 -1.018 -3.291 -3.876 0.0520 0.0038 0.0212 0.0035
H 2.116 -4.448 -4.177 2.179 -4.275 -4.038 0.0002 0.0285 0.0214 0.0040
H 2.813 2.640 -4.575 2.825 2.478 -4.566 -0.0121 -0.0442 -0.0046 0.0035
H 0.332 1.042 -6.016 0.250 0.810 -5.925 -0.0171 -0.0115 0.0077 0.0024
H 3.269 -0.528 -6.243 3.338 -0.457 -6.070 -0.0248 0.0178 0.0435 0.0035
H 0.965 2.600 -0.747 0.886 2.732 -0.881 0.0689 0.1919 -0.0166 0.0111
H -3.247 0.901 -3.104 -3.144 0.828 -3.165 -0.0080 0.0052 0.0116 -0.0010
H -6.234 0.299 0.069 -6.305 0.376 0.037 0.0135 -0.0001 0.0181 -0.0008
H -5.100 1.547 4.123 -5.066 1.546 4.395 -0.0283 0.0244 0.0317 0.0038
H -3.956 -1.536 3.920 -4.003 -1.556 4.046 0.0000 0.0209 -0.0033 -0.0004
H -0.549 0.788 5.904 -0.494 0.830 5.809 0.0020 0.0098 -0.0090 0.0007
H -1.058 3.433 3.649 -0.914 3.287 3.615 0.0149 -0.0073 0.0057 0.0015
H 0.533 -2.000 2.134 0.558 -2.080 2.191 -0.0069 -0.0213 0.0002 0.0008
H 4.785 0.006 1.433 4.841 -0.316 1.345 0.0774 -0.0511 -0.0718 0.0136

Sum of the work: 0.1877 hartree. Energy above the relaxed shape: 0.1852 hartree